A distorted molecule: calculated forces (eV/Å, ±0.009) and positions (Å); atoms in the order of the SMILES, hydrogens last

CC(=O)OCOC(=O)/C=C/S:

Energy above the relaxed shape: 0.550 eV

C1: force (0.001, 0.006, -0.008); at (2.028, 2.836, 0.795)
C2: force (-0.058, 0.128, 0.030); at (1.071, 2.333, -0.240)
O3: force (0.036, 0.033, 0.064); at (0.125, 2.927, -0.677)
O4: force (-0.226, -0.063, -0.271); at (1.421, 1.080, -0.638)
C5: force (-1.307, 2.465, -2.198); at (0.557, 0.479, -1.578)
O6: force (0.032, 0.211, -0.109); at (-0.560, -0.086, -0.927)
C7: force (0.055, -0.033, -0.002); at (-0.369, -1.333, -0.415)
O8: force (-0.008, 0.002, -0.001); at (0.657, -1.951, -0.528)
C9: force (-0.030, 0.001, -0.006); at (-1.588, -1.788, 0.269)
C10: force (0.017, -0.003, -0.003); at (-1.599, -3.003, 0.830)
S11: force (0.000, -0.001, -0.001); at (-2.902, -3.763, 1.681)
H12: force (0.008, -0.004, 0.004); at (3.047, 2.763, 0.421)
H13: force (0.005, -0.005, 0.004); at (1.956, 2.209, 1.682)
H14: force (-0.004, -0.004, 0.000); at (1.786, 3.862, 1.043)
H15: force (1.525, -2.840, 2.585); at (0.078, 1.372, -2.393)
H16: force (-0.046, 0.095, -0.091); at (1.140, -0.291, -2.069)
H17: force (0.008, -0.002, -0.001); at (-2.436, -1.119, 0.290)
H18: force (-0.009, 0.006, 0.003); at (-0.708, -3.616, 0.767)
H19: force (0.002, 0.005, 0.001); at (-3.785, -2.766, 1.550)